## Reaction energies, calculated (gas phase, 298.15 K, ±0.8 kcal/mol)

reaction: type, heat of reaction (kcal/mol)
- OCCC=Cc1cccc(CCl)c1 + O[N+](=O)[O-] -> O=[N+]([O-])c1cc(C=CCCO)cc(CCl)c1 + O: nitration of the aromatic ring with nitric acid, -29.9
- OCCC=Cc1cccc(CCl)c1 + Br -> OCCCC(Br)c1cccc(CCl)c1: addition of hydrogen bromide to the C=C bond, -13.8
- OCCC=Cc1cccc(CCl)c1 + BrBr -> OCCC(Br)C(Br)c1cccc(CCl)c1: addition of bromine to the C=C bond, -26.0
- OCCC=Cc1cccc(CCl)c1 + O[N+](=O)[O-] -> O=[N+]([O-])c1c(C=CCCO)cccc1CCl + O: nitration of the aromatic ring with nitric acid, -25.6
- N#Cc1ccc(C2OC2C(N)=O)cc1 + ClCl -> N#Cc1ccc(C2OC2C(N)=O)cc1Cl + Cl: chlorination of the aromatic ring, -27.0
- N#Cc1ccc(C2OC2C(N)=O)cc1 + O -> NC(=O)c1ccc(C2OC2C(N)=O)cc1: addition of water to the C≡N bond, -17.8
- N#Cc1ccc(C2OC2C(N)=O)cc1 + O[N+](=O)[O-] -> N#Cc1ccc(C2OC2C(N)=O)c([N+](=O)[O-])c1 + O: nitration of the aromatic ring with nitric acid, -24.0
- N#Cc1ccc(C2OC2C(N)=O)cc1 + O -> N#Cc1ccc(C(O)C(O)C(N)=O)cc1: opening of the epoxide with water, -22.9
- CSc1ccncc1S + O[N+](=O)[O-] -> CSc1c(S)cncc1[N+](=O)[O-] + O: nitration of the aromatic ring with nitric acid, -23.7
- CSc1ccncc1S + OO -> CS(=O)c1ccncc1S + O: oxidation of the sulfur atom with hydrogen peroxide, -49.9
- CSc1ccncc1S + ClCl -> Sc1cnccc1SCCl + Cl: chlorination of a saturated carbon, -26.3
- CSc1ccncc1S + O[N+](=O)[O-] -> CSc1cc([N+](=O)[O-])ncc1S + O: nitration of the aromatic ring with nitric acid, -28.2